Calculated geometry and vibrations (gas phase, Å, at the energy minimum)

**C=C[C@@H](SC#N)C(C)=O, C6H7NOS**

16
C6H7NOS
C -0.513 0.098 -0.194
O -1.606 1.370 1.493
H 0.578 2.564 2.000
N -1.689 -2.113 -2.714
C 1.299 -1.582 -0.457
H 0.029 -1.494 1.220
H -0.100 0.511 -1.115
C 0.309 -1.063 0.266
H 0.818 2.645 0.242
C -1.913 -1.413 -1.813
C -0.585 1.185 0.873
H 1.537 1.320 1.145
C 0.671 1.977 1.092
H 1.860 -2.435 -0.105
H 1.560 -1.176 -1.425
S -2.254 -0.395 -0.506

Frequencies (harmonic, cm-1): 43, 72, 74, 109, 120, 191, 224, 273, 343, 384, 405, 458, 556, 571, 653, 693, 796, 864, 956, 967, 990, 1010, 1036, 1144, 1181, 1240, 1303, 1322, 1398, 1457, 1474, 1484, 1682, 1776, 2205, 3048, 3077, 3122, 3152, 3168, 3170, 3249
Zero-point energy: 73.5 kcal/mol
Entropy at 298.15 K (vibrations below 60 cm^-1 counted as 60): 426.2 J/(mol K)
Rotational constants (GHz): 2.131, 1.049, 0.769

**C=C[C@@H](SC#N)C(F)(F)F, C5H4F3NS**

14
C5H4F3NS
H 0.987 -0.060 -2.103
N -2.039 -1.653 -2.119
C -0.092 1.218 1.476
H -0.508 1.033 -0.588
H 2.228 -1.274 -1.468
F -1.132 2.024 1.694
F 0.989 1.980 1.331
C 1.395 -0.616 -1.270
C 0.881 -0.509 -0.048
F 0.076 0.472 2.572
C -0.297 0.359 0.240
C -1.945 -1.242 -1.036
S -1.816 -0.648 0.537
H 1.272 -1.085 0.781

Frequencies (harmonic, cm-1): 39, 57, 79, 117, 179, 200, 262, 343, 362, 387, 409, 452, 546, 568, 608, 700, 726, 806, 886, 963, 977, 1007, 1150, 1158, 1230, 1240, 1283, 1326, 1365, 1467, 1690, 2208, 3109, 3156, 3185, 3254
Zero-point energy: 53.6 kcal/mol
Entropy at 298.15 K (vibrations below 60 cm^-1 counted as 60): 424.8 J/(mol K)
Rotational constants (GHz): 1.817, 0.844, 0.671

**C=C[C@@H](SC#N)C1CC1, C7H9NS**

18
C7H9NS
H -1.752 -1.549 -2.056
C 0.193 0.294 0.143
H 0.034 0.190 -2.039
C 1.396 -0.574 0.269
H 2.575 -1.871 1.436
N 1.954 2.201 2.683
H -2.364 0.898 -2.154
C -1.641 -0.958 -1.160
H -2.433 0.947 -0.336
C 1.691 -1.253 1.376
H 2.047 -0.617 -0.597
H 1.061 -1.196 2.253
H -1.831 -1.487 -0.238
C -0.561 0.085 -1.141
H -0.473 0.157 0.995
C -2.002 0.500 -1.220
C 1.436 2.149 1.644
S 0.670 2.084 0.142

Frequencies (harmonic, cm-1): 48, 69, 79, 117, 170, 231, 258, 352, 397, 416, 435, 457, 620, 703, 757, 791, 842, 875, 931, 950, 963, 997, 1007, 1056, 1081, 1136, 1151, 1178, 1203, 1223, 1240, 1283, 1323, 1422, 1466, 1477, 1518, 1688, 2203, 3076, 3147, 3150, 3151, 3162, 3165, 3235, 3247, 3248
Zero-point energy: 89.6 kcal/mol
Entropy at 298.15 K (vibrations below 60 cm^-1 counted as 60): 415.4 J/(mol K)
Rotational constants (GHz): 2.223, 0.979, 0.746

**C=C[C@@H](SC#N)[C@@H]1CO1, C6H7NOS**

16
C6H7NOS
N -0.274 3.048 2.008
H -2.423 -1.034 -0.667
H -1.298 -3.073 -1.334
H 1.341 2.016 -0.375
C 1.748 1.055 -0.092
H 0.344 -2.346 -0.900
C 0.839 -0.067 0.121
C -0.743 2.000 1.826
S -1.425 0.476 1.564
C -1.346 -1.117 -0.580
H -0.838 0.954 -0.709
C -0.640 0.100 -0.060
H 2.700 1.069 0.422
O 1.607 0.021 -1.076
C -0.731 -2.239 -0.948
H 1.138 -0.861 0.799

Frequencies (harmonic, cm-1): 49, 83, 97, 136, 185, 234, 258, 368, 395, 399, 448, 544, 625, 698, 810, 841, 878, 932, 963, 1007, 1020, 1051, 1102, 1162, 1171, 1186, 1211, 1285, 1301, 1331, 1458, 1460, 1536, 1689, 2204, 3071, 3124, 3138, 3158, 3168, 3224, 3253
Zero-point energy: 74.7 kcal/mol
Entropy at 298.15 K (vibrations below 60 cm^-1 counted as 60): 407.0 J/(mol K)
Rotational constants (GHz): 1.966, 1.180, 0.778

**C=C[C@@H](SC#N)N(C)C, C6H10N2S**

19
C6H10N2S
H 0.510 -1.300 -1.513
C -0.606 0.033 0.734
N -2.179 0.326 -2.595
H 1.167 2.078 0.267
S -2.045 -0.965 -0.060
C 1.003 -1.710 1.048
H 0.833 -1.640 2.121
H 0.400 -2.533 0.643
H 2.087 -0.594 -1.113
H -1.877 1.807 0.515
H 0.711 0.458 -1.481
C -0.843 1.491 0.486
H 2.053 -1.938 0.879
H -0.106 3.422 0.149
H -0.815 -0.197 1.781
N 0.686 -0.442 0.416
C 1.012 -0.469 -1.003
C -2.119 -0.203 -1.561
C 0.129 2.377 0.288

Frequencies (harmonic, cm-1): 65, 89, 128, 142, 187, 222, 243, 276, 290, 335, 403, 407, 443, 459, 552, 611, 695, 716, 861, 960, 979, 1017, 1052, 1075, 1122, 1145, 1185, 1207, 1242, 1322, 1351, 1396, 1443, 1447, 1477, 1492, 1506, 1509, 1527, 1685, 2196, 2976, 2993, 3061, 3088, 3097, 3134, 3159, 3160, 3186, 3257
Zero-point energy: 96.6 kcal/mol
Entropy at 298.15 K (vibrations below 60 cm^-1 counted as 60): 419.5 J/(mol K)
Rotational constants (GHz): 1.653, 1.215, 0.990

**C=C[C@@H](SC#N)P(C)C, C6H10NPS**

19
C6H10NPS
C 1.363 -0.082 0.992
H -1.742 1.762 -1.749
H -0.614 -1.900 -1.005
H -2.208 0.113 -1.284
H 1.141 -1.888 -1.272
C 0.157 0.498 0.340
P 0.229 0.352 -1.521
H 2.192 -1.389 2.418
N -0.486 2.128 3.489
H -1.712 0.473 -2.950
H 0.345 -1.345 2.338
S 0.040 2.298 0.691
C 0.191 -1.480 -1.610
H 2.321 0.285 0.642
C 1.297 -0.990 1.965
H 0.043 -1.770 -2.650
C -0.270 2.196 2.349
C -1.531 0.705 -1.901
H -0.757 0.033 0.717

Frequencies (harmonic, cm-1): 42, 49, 70, 106, 157, 183, 192, 220, 232, 273, 276, 342, 379, 397, 450, 612, 689, 697, 729, 733, 802, 834, 885, 922, 945, 969, 972, 1011, 1138, 1151, 1249, 1320, 1320, 1335, 1457, 1464, 1465, 1474, 1479, 1680, 2203, 3028, 3031, 3055, 3117, 3118, 3135, 3141, 3150, 3161, 3247
Zero-point energy: 91.6 kcal/mol
Entropy at 298.15 K (vibrations below 60 cm^-1 counted as 60): 455.2 J/(mol K)
Rotational constants (GHz): 1.762, 0.826, 0.631